Calculated conformers (gas phase, atoms numbered as in the SMILES, hydrogens last, from a machine-learned potential, ±0.1 kcal/mol)

**CO[C@]1(C)[C@H]([C@H](N)S)S[C@@H](C=O)[C@H]1C(N)=O**

{"conformer": "1", "shape": "C1-O2-C3-C4 -45°; C3-C5-C6-N7 178°; C5-C6-N7-H25 -69°; C5-C6-S8-H27 -73°; S9-C10-C11-O12 -7°", "relative_energy_kcal_per_mol": 0.00}
{"conformer": "2", "shape": "C1-O2-C3-C4 -43°; C3-C5-C6-N7 -171°; C5-C6-N7-H25 -56°; C5-C6-S8-H27 168°; S9-C10-C11-O12 -9°", "relative_energy_kcal_per_mol": 0.63}
{"conformer": "3", "shape": "C1-O2-C3-C4 33°; C3-C5-C6-N7 -163°; C5-C6-N7-H25 -179°; C5-C6-S8-H27 87°; S9-C10-C11-O12 39°; hydrogen bond N15-H···O2 2.04 Å", "relative_energy_kcal_per_mol": 0.80}
{"conformer": "4", "shape": "C1-O2-C3-C4 -47°; C3-C5-C6-N7 -76°; C5-C6-N7-H25 60°; C5-C6-S8-H27 -41°; S9-C10-C11-O12 -9°; hydrogen bond N7-H···O2 2.17 Å", "relative_energy_kcal_per_mol": 1.09}
{"conformer": "5", "shape": "C1-O2-C3-C4 -45°; C3-C5-C6-N7 -172°; C5-C6-N7-H25 -55°; C5-C6-S8-H27 167°; S9-C10-C11-O12 154°; hydrogen bond N15-H···O12 2.20 Å", "relative_energy_kcal_per_mol": 1.40}

**CO[C@]1(C)[C@H]([C@@H](N)S)S[C@H](C=O)[C@H]1C(N)=O**

{"conformer": "1", "shape": "C1-O2-C3-C4 -66°; C3-C5-C6-N7 169°; C5-C6-N7-H25 67°; C5-C6-S8-H27 -66°; S9-C10-C11-O12 -122°", "relative_energy_kcal_per_mol": 0.00}
{"conformer": "2", "shape": "C1-O2-C3-C4 -45°; C3-C5-C6-N7 62°; C5-C6-N7-H25 179°; C5-C6-S8-H27 -60°; S9-C10-C11-O12 -170°", "relative_energy_kcal_per_mol": 0.37}
{"conformer": "3", "shape": "C1-O2-C3-C4 42°; C3-C5-C6-N7 -56°; C5-C6-N7-H25 -65°; C5-C6-S8-H27 -76°; S9-C10-C11-O12 -23°; hydrogen bond N7-H···O12 2.25 Å; hydrogen bond N15-H···O2 2.08 Å", "relative_energy_kcal_per_mol": 0.46}
{"conformer": "4", "shape": "C1-O2-C3-C4 35°; C3-C5-C6-N7 -40°; C5-C6-N7-H25 -167°; C5-C6-S8-H27 72°; S9-C10-C11-O12 -130°; hydrogen bond N15-H···O2 2.24 Å", "relative_energy_kcal_per_mol": 0.68}
{"conformer": "5", "shape": "C1-O2-C3-C4 -60°; C3-C5-C6-N7 -44°; C5-C6-N7-H25 77°; C5-C6-S8-H27 -59°; S9-C10-C11-O12 -125°; hydrogen bond N15-H···O12 2.26 Å", "relative_energy_kcal_per_mol": 0.78}

**CO[C@]1(C)[C@@H]([C@H](N)S)S[C@@H](C=O)[C@H]1C(N)=O**

{"conformer": "1", "shape": "C1-O2-C3-C4 55°; C3-C5-C6-N7 -68°; C5-C6-N7-H25 -71°; C5-C6-S8-H27 -67°; S9-C10-C11-O12 38°; hydrogen bond N15-H···O2 2.26 Å", "relative_energy_kcal_per_mol": 0.00}
{"conformer": "2", "shape": "C1-O2-C3-C4 173°; C3-C5-C6-N7 -60°; C5-C6-N7-H25 53°; C5-C6-S8-H27 -41°; S9-C10-C11-O12 -93°; hydrogen bond N15-H···O2 2.04 Å", "relative_energy_kcal_per_mol": 2.21}
{"conformer": "3", "shape": "C1-O2-C3-C4 -162°; C3-C5-C6-N7 -68°; C5-C6-N7-H25 175°; C5-C6-S8-H27 69°; S9-C10-C11-O12 -131°; hydrogen bond N7-H···O2 2.17 Å; hydrogen bond N15-H···O12 2.22 Å", "relative_energy_kcal_per_mol": 2.67}
{"conformer": "4", "shape": "C1-O2-C3-C4 61°; C3-C5-C6-N7 -168°; C5-C6-N7-H25 70°; C5-C6-S8-H27 40°; S9-C10-C11-O12 38°; hydrogen bond N15-H···O2 2.11 Å", "relative_energy_kcal_per_mol": 2.98}
{"conformer": "5", "shape": "C1-O2-C3-C4 174°; C3-C5-C6-N7 -61°; C5-C6-N7-H25 53°; C5-C6-S8-H27 -46°; S9-C10-C11-O12 43°; hydrogen bond N15-H···O2 2.02 Å", "relative_energy_kcal_per_mol": 3.01}

**CO[C@]1(C)[C@H](C)C[C@@H]2N([C@@H](C)CN)CO[C@]21C(=O)OCP(C)C**

{"conformer": "1", "shape": "C1-O2-C3-C4 -60°; C8-N9-C10-C11 166°; N9-C10-C12-N13 171°; C10-C12-N13-H43 -75°; O15-C16-C17-O18 -176°", "relative_energy_kcal_per_mol": 0.00}
{"conformer": "2", "shape": "C1-O2-C3-C4 -56°; C8-N9-C10-C11 171°; N9-C10-C12-N13 178°; C10-C12-N13-H43 -162°; O15-C16-C17-O18 -168°", "relative_energy_kcal_per_mol": 0.33}
{"conformer": "3", "shape": "C1-O2-C3-C4 41°; C8-N9-C10-C11 167°; N9-C10-C12-N13 170°; C10-C12-N13-H43 -75°; O15-C16-C17-O18 -167°", "relative_energy_kcal_per_mol": 0.81}
{"conformer": "4", "shape": "C1-O2-C3-C4 -52°; C8-N9-C10-C11 -81°; N9-C10-C12-N13 167°; C10-C12-N13-H43 -57°; O15-C16-C17-O18 -160°", "relative_energy_kcal_per_mol": 1.22}
{"conformer": "5", "shape": "C1-O2-C3-C4 -58°; C8-N9-C10-C11 56°; N9-C10-C12-N13 169°; C10-C12-N13-H43 62°; O15-C16-C17-O18 -169°", "relative_energy_kcal_per_mol": 2.07}

**CO[C@]1(C)[C@H]2C[C@H]2[C@H](C=O)[C@H]1O[C@H]1SCC[C@H]1B(O)O**

{"conformer": "1", "shape": "C1-O2-C3-C4 83°; C7-C8-C9-O10 13°; C8-C11-O12-C13 -112°; C11-O12-C13-S14 64°; C16-C17-B18-O19 -174°", "relative_energy_kcal_per_mol": 0.00}
{"conformer": "2", "shape": "C1-O2-C3-C4 55°; C7-C8-C9-O10 8°; C8-C11-O12-C13 -160°; C11-O12-C13-S14 75°; C16-C17-B18-O19 -95°", "relative_energy_kcal_per_mol": 1.42}
{"conformer": "3", "shape": "C1-O2-C3-C4 179°; C7-C8-C9-O10 12°; C8-C11-O12-C13 -107°; C11-O12-C13-S14 65°; C16-C17-B18-O19 -174°", "relative_energy_kcal_per_mol": 1.86}
{"conformer": "4", "shape": "C1-O2-C3-C4 55°; C7-C8-C9-O10 9°; C8-C11-O12-C13 -158°; C11-O12-C13-S14 65°; C16-C17-B18-O19 -177°", "relative_energy_kcal_per_mol": 2.61}
{"conformer": "5", "shape": "C1-O2-C3-C4 52°; C7-C8-C9-O10 115°; C8-C11-O12-C13 -71°; C11-O12-C13-S14 94°; C16-C17-B18-O19 2°", "relative_energy_kcal_per_mol": 5.21}

**CO[C@]1(C)[C@H]2C[C@H]2[C@H](C=O)[C@@H]1O[C@H]1SCC[C@H]1B(O)O**

{"conformer": "1", "shape": "C1-O2-C3-C4 -177°; C7-C8-C9-O10 170°; C8-C11-O12-C13 79°; C11-O12-C13-S14 60°; C16-C17-B18-O19 159°; hydrogen bond O19-H···O10 1.92 Å", "relative_energy_kcal_per_mol": 0.00}
{"conformer": "2", "shape": "C1-O2-C3-C4 50°; C7-C8-C9-O10 118°; C8-C11-O12-C13 130°; C11-O12-C13-S14 98°; C16-C17-B18-O19 5°", "relative_energy_kcal_per_mol": 5.25}